Computed positions (Å), a relaxed molecule. Atoms in the order of the SMILES, hydrogens last

atom,x (Å),y (Å),z (Å)
C1,-0.442,-3.130,1.201
N2,-0.749,-1.721,1.027
C3,0.147,-0.941,0.554
C4,1.533,-1.395,0.150
C5,1.640,-1.923,-1.262
C6,0.489,-2.313,-2.076
O7,1.167,-1.072,-2.306
C8,-0.200,0.501,0.436
C9,-1.277,1.008,1.171
C10,-1.623,2.346,1.090
C11,-0.881,3.173,0.258
N12,-1.237,4.595,0.171
O13,-0.575,5.301,-0.575
O14,-2.175,4.987,0.850
C15,0.183,2.705,-0.491
C16,0.523,1.361,-0.394
H17,0.275,-3.268,2.014
H18,-1.355,-3.655,1.467
H19,-0.025,-3.589,0.303
H20,1.855,-2.187,0.828
H21,2.244,-0.578,0.266
H22,2.592,-2.392,-1.488
H23,-0.509,-2.208,-1.669
H24,0.618,-3.052,-2.855
H25,-1.832,0.333,1.804
H26,-2.445,2.755,1.656
H27,0.725,3.380,-1.133
H28,1.332,0.981,-0.999

Bonds of each atom but hydrogen, with their lengths:
C1: N2 1.453, H17 1.093, H18 1.086, H19 1.091
N2: C1 1.453, C3 1.279
C3: N2 1.279, C4 1.513, C8 1.488
C4: C3 1.513, C5 1.511, H20 1.091, H21 1.089
C5: C4 1.511, C6 1.463, O7 1.428, H22 1.085
C6: C5 1.463, O7 1.433, H23 1.083, H24 1.081
O7: C5 1.428, C6 1.433
C8: C3 1.488, C9 1.399, C16 1.397
C9: C8 1.399, C10 1.384, H25 1.079
C10: C9 1.384, C11 1.388, H26 1.079
C11: C10 1.388, N12 1.468, C15 1.383
N12: C11 1.468, O13 1.222, O14 1.223
O13: N12 1.222
O14: N12 1.223
C15: C11 1.383, C16 1.390, H27 1.078
C16: C8 1.397, C15 1.390, H28 1.079

Double bonds: N2=C3, N12=O13
Aromatic bonds: C8:C9, C8:C16, C9:C10, C10:C11, C11:C15, C15:C16

SMILES: C/N=C(\C[C@H]1CO1)c1ccc([N+](=O)[O-])cc1